## Computed geometry of N[C@H]1[C@H](OC(=O)c2ccoc2)[C@@H](C=O)C[C@H]1C(F)F, C12H13F2NO4 (gas phase, Å, at the energy minimum)

Rotational constants (GHz): 0.584, 0.202, 0.182

32
N[C@H]1[C@H](OC(=O)c2ccoc2)[C@@H](C=O)C[C@H]1C(F)F C12H13F2NO4
C 4.19 0.66 -1.25
C 3.08 0.59 -0.46
C -1.29 -1.32 0.37
C -0.55 0.85 -0.31
C -1.34 1.05 0.97
H 2.95 0.15 1.74
H -2.24 0.51 -2.27
O 0.83 0.67 0.07
H 4.32 0.86 -2.30
C -1.64 -0.35 1.52
H 5.68 -0.00 1.47
H -3.34 -2.02 0.13
O 5.30 0.43 -0.52
C 3.55 0.29 0.86
H -2.48 2.70 0.00
C -1.10 -0.45 -0.89
F -2.05 -3.16 -0.89
O -3.63 1.71 1.31
N -2.39 -0.12 -1.49
H -0.40 -0.90 -1.58
F -2.27 -3.23 1.29
H -0.34 -1.82 0.58
H -2.70 -0.41 1.79
C 1.72 0.80 -0.94
H -1.06 -0.58 2.41
O 1.41 1.05 -2.08
C 4.90 0.20 0.76
H -0.74 1.65 1.67
H -2.83 -0.94 -1.87
C -2.32 -2.40 0.22
H -0.62 1.67 -1.01
C -2.59 1.87 0.73